# Enthalpies of isomers (calculated, isolated molecules, 298.15 K, from a machine-learned potential, ±0.02 eV)

## C12H10O4

{"isomer": "C#CCOC(=O)c1cccc(OC(C)=O)c1", "enthalpy_above_the_lowest_of_these_ev": 0.459}
{"isomer": "CC(=O)Oc1ccc(Oc2ccccc2)o1", "enthalpy_above_the_lowest_of_these_ev": 0.030}
{"isomer": "C#Cc1cccc(C(=O)OCOC(C)=O)c1", "enthalpy_above_the_lowest_of_these_ev": 0.103}
{"isomer": "COC(=O)c1ccc(Oc2ccccc2)o1", "enthalpy_above_the_lowest_of_these_ev": 0.000}

## C8H16Si

{"isomer": "[SiH3][C@@H]1C[C@H]2CCC[C@@H]1C2", "enthalpy_above_the_lowest_of_these_ev": 0.632}
{"isomer": "CC(C)/C=C\\[C@@H]1C[C@H]1[SiH3]", "enthalpy_above_the_lowest_of_these_ev": 2.090}
{"isomer": "CC[C@@H]1C=CCC[C@H]1[SiH3]", "enthalpy_above_the_lowest_of_these_ev": 1.181}
{"isomer": "C[Si](C)(C)[C@@H]1C=CCC1", "enthalpy_above_the_lowest_of_these_ev": 0.000}
{"isomer": "CC[C@@H]1C=C1[Si](C)(C)C", "enthalpy_above_the_lowest_of_these_ev": 1.702}